Calculated enthalpies of isomers of C6H9F3O4 (isolated molecules, 298.15 K, machine-learned potential, ±0.2 kcal/mol):

| isomer | ΔH relative to the lowest isomer listed (kcal/mol) |
| --- | --- |
| O=C(O)C[C@H](O)[C@H](O)CC(F)(F)F | 0.0 |
| O=C(O)C[C@H](O)[C@@H](O)CC(F)(F)F | 0.8 |